# Proton affinities, computed (isolated molecules, 298.15 K, ±0.03 eV)

## C#Cc1cccc(C(=O)OCC2CC2)c1

ion formed: atom; proton affinity (eV)
C#Cc1cccc(C(=[OH+])OCC2CC2)c1: O; 8.885
C#Cc1cccc(C(=O)[OH+]CC2CC2)c1: O; 8.073

## C#Cc1cccc(C(=O)OCC=O)c1

C#Cc1cccc(C(=[OH+])OCC=O)c1: O; 8.690
C#Cc1cccc(C(=O)[OH+]CC=O)c1: O; 8.040

## C#Cc1cccc(C(=O)OCCC)c1

C#Cc1cccc(C(=[OH+])OCCC)c1: O; 8.849
C#Cc1cccc(C(=O)[OH+]CCC)c1: O; 7.966

## C#Cc1cccc(C(=O)OCCl)c1

C#Cc1cccc(C(=[OH+])OCCl)c1: O; 8.488